Enthalpies of isomers of C18H18N2O4 (calculated, gas phase, 298.15 K, machine-learned potential, ±4 kJ/mol)

isomer: enthalpy above the lowest of these (kJ/mol)
- Cc1cc(C(N)=O)c(N(C)c2ccc3c(c2)OCC3)c(C(=O)O)c1: 0
- CCOc1c(CN)ccc2c(C(=O)Oc3cnoc3)ccc(C)c12: 257
- COc1cc(OCc2cccc3cncc(OC)c23)ccc1NO: 358
- NNc1cc(O[C@@H]2CC[C@H]2C=O)ccc1C(=O)Oc1ccccc1: 255
- COC(=O)c1cc(/C=N/O)cc(OCc2cc3c(cn2)CCC3)c1: 224